Reaction thermochemistry (computed, gas phase, 298.15 K, ±3 kJ/mol):

| reaction | type | heat of reaction (kJ/mol) |
| --- | --- | --- |
| COC(C)(Br)OC + hydrogen chloride (Cl) ⇌ COC(C)(Cl)OC + hydrogen bromide (Br) | exchange of bromine for chlorine | 7.1 |
| COC(C)(Br)OC + ammonia (N) ⇌ COC(C)(N)OC + hydrogen bromide (Br) | exchange of bromine for amino | 6.1 |
| COC(C)(Br)OC + chlorine (ClCl) ⇌ COC(Br)(CCl)OC + hydrogen chloride (Cl) | chlorination of a saturated carbon | -108.9 |
| COC(C)(Br)OC ⇌ C=C(OC)OC + hydrogen bromide (Br) | loss of hydrogen bromide | 81.5 |
| COCCO[SiH2]C(C)C + chlorine (ClCl) ⇌ COC(Cl)CO[SiH2]C(C)C + hydrogen chloride (Cl) | chlorination of a saturated carbon | -144.1 |
| COCCO[SiH2]C(C)C + methane (C) ⇌ ethane (CC) + CC[SiH2]OCCOC | exchange of groups with methane | 10.9 |
| COCCO[SiH2]C(C)C + methane (C) ⇌ CCO[SiH2]C(C)C + dimethyl ether (COC) | exchange of groups with methane | 23.9 |
| COCCO[SiH2]C(C)C + chlorine (ClCl) ⇌ CC(C)[SiH2]OCCOCCl + hydrogen chloride (Cl) | chlorination of a saturated carbon | -127.6 |
| C=C(C)c1cc(-c2ccc(N)cc2)on1 + water (O) ⇌ CC(C)(O)c1cc(-c2ccc(N)cc2)on1 | addition of water to the C=C bond | -44.2 |
| C=C(C)c1cc(-c2ccc(N)cc2)on1 + hydrogen bromide (Br) ⇌ CC(CBr)c1cc(-c2ccc(N)cc2)on1 | addition of hydrogen bromide to the C=C bond | -54.4 |
| C=C(C)c1cc(-c2ccc(N)cc2)on1 + nitric acid (O[N+](=O)[O-]) ⇌ C=C(C)c1cc(-c2ccc(N)c([N+](=O)[O-])c2)on1 + water (O) | nitration of the aromatic ring with nitric acid | -132.5 |
| C=C(C)c1cc(-c2ccc(N)cc2)on1 + hydrogen chloride (Cl) ⇌ CC(C)(Cl)c1cc(-c2ccc(N)cc2)on1 | addition of hydrogen chloride to the C=C bond | -57.2 |